# Computed binding of pairs of molecules (gas phase, best geometry found, against the relaxed molecules far apart, from a machine-learned potential, ±0.4 kJ/mol)

pair	interaction energy (kJ/mol)
CS[C@@H](C)CO with N#Cc1ccccc1	-27
SC(Cl)Cl with Cc1ccccc1	-28
C=NC[S@@](C)=O with c1ccoc1	-20
c1ccsc1 with CC(C)(C)C	-11
C=C=CC(C)=O with Oc1ccccc1	-38
Sc1ccco1 with CS	-20
CB(C)C with CC#N	-15
CC(C)N=O with COC	-13